## Computed isomers of C7H11Cl (isolated molecules, 298.15 K, ±0.4 kcal/mol)

isomer,ΔH relative to the lowest isomer listed (kcal/mol)
C#CCC[C@H](Cl)CC,24.0
C=C[C@H](Cl)CC1CC1,21.9
C[C@H]1C[C@@H]2C[C@]2(Cl)C1,3.8
Cl[C@H]1CC[C@@H]2CC[C@@H]21,1.6
Cl[C@]12CCC[C@H]1CC2,0.0